## Conformers of c1c[nH]c(/N=N/C2NCCCN2)c1, calculated (isolated molecules, atoms numbered as in the SMILES, hydrogens last, ±0.004 eV)

| conformer | shape | energy above the lowest (eV) |
| --- | --- | --- |
| 1 | N3-C4-N5-N6 0°; N5-N6-C7-N8 -120°; N6 on C7 axial | 0.000 |
| 2 | N3-C4-N5-N6 180°; N5-N6-C7-N8 -120°; N6 on C7 axial | 0.082 |
| 3 | N3-C4-N5-N6 2°; N5-N6-C7-N8 -137° | 0.188 |
| 4 | N3-C4-N5-N6 1°; N5-N6-C7-N8 113° | 0.231 |
| 5 | N3-C4-N5-N6 1°; N5-N6-C7-N8 -142° | 0.240 |